## Geometry, calculated (gas phase, Å, at the energy minimum)

### C=C[C@@H](O)c1ccc(C)cc1, C10H12O

23
C=C[C@@H](O)c1ccc(C)cc1 C10H12O
C -1.04 -3.41 -1.38
C -0.03 -2.69 -0.90
C 0.45 -1.40 -1.49
O -0.30 -1.13 -2.66
C 0.34 -0.27 -0.49
C 1.46 0.44 -0.07
C 1.34 1.49 0.83
C 0.10 1.87 1.33
C -0.03 2.98 2.33
C -1.03 1.15 0.91
C -0.91 0.10 0.01
H -1.34 -4.33 -0.90
H -1.59 -3.08 -2.25
H 0.52 -3.02 -0.03
H 1.51 -1.51 -1.75
H -0.12 -0.22 -2.92
H 2.43 0.17 -0.46
H 2.22 2.04 1.14
H 0.04 2.60 3.35
H 0.76 3.72 2.19
H -0.99 3.49 2.23
H -2.00 1.43 1.28
H -1.79 -0.45 -0.31

Rotational constants (GHz): 2.832, 0.589, 0.554

### C=C[C@@H](O)c1ccc(OC)cc1, C10H12O2

24
C=C[C@@H](O)c1ccc(OC)cc1 C10H12O2
C 0.42 2.15 3.29
C -0.31 1.17 2.78
C -1.18 1.30 1.56
O -1.13 2.65 1.12
C -0.74 0.34 0.47
C -1.59 -0.66 0.01
C -1.18 -1.53 -1.00
C 0.08 -1.40 -1.56
O 0.39 -2.29 -2.54
C 1.66 -2.17 -3.14
C 0.94 -0.40 -1.11
C 0.53 0.46 -0.09
H 1.03 1.98 4.17
H 0.43 3.13 2.84
H -0.31 0.18 3.23
H -2.20 1.03 1.84
H -1.53 2.67 0.24
H -2.58 -0.77 0.43
H -1.84 -2.31 -1.36
H 1.72 -2.95 -3.90
H 2.46 -2.32 -2.41
H 1.78 -1.19 -3.62
H 1.93 -0.28 -1.53
H 1.20 1.23 0.26

Rotational constants (GHz): 2.426, 0.454, 0.423

### C=C[C@@H](O)c1ccco1, C7H8O2

17
C=C[C@@H](O)c1ccco1 C7H8O2
C -1.56 -1.57 -1.83
C -0.87 -1.54 -0.70
C 0.48 -0.91 -0.54
O 0.94 -0.47 -1.81
C 0.42 0.22 0.44
C -0.58 0.93 1.01
C 0.04 1.94 1.81
C 1.38 1.76 1.66
O 1.63 0.71 0.83
H -2.52 -2.05 -1.88
H -1.16 -1.11 -2.73
H -1.27 -2.00 0.20
H 1.17 -1.66 -0.14
H 1.74 0.04 -1.66
H -1.64 0.77 0.86
H -0.43 2.69 2.41
H 2.24 2.26 2.07

Rotational constants (GHz): 3.858, 1.115, 0.937